Computed conformers (isolated molecules, atoms numbered as in the SMILES, hydrogens last, machine-learned potential, ±0.4 kJ/mol)

N#CCC(=N)OCc1ccc(F)cc1:

| conformer | shape | energy above the lowest (kJ/mol) |
| --- | --- | --- |
| 1 | C2-C3-C4-N5 2°; C3-C4-O6-C7 -177°; C4-O6-C7-C8 84°; O6-C7-C8-C9 78° | 0.00 |
| 2 | C2-C3-C4-N5 120°; C3-C4-O6-C7 173°; C4-O6-C7-C8 -76°; O6-C7-C8-C9 121° | 7.93 |
| 3 | C2-C3-C4-N5 -118°; C3-C4-O6-C7 -175°; C4-O6-C7-C8 78°; O6-C7-C8-C9 66° | 8.15 |
| 4 | C2-C3-C4-N5 119°; C3-C4-O6-C7 177°; C4-O6-C7-C8 -177°; O6-C7-C8-C9 67° | 9.24 |

N#CCCC(=N)OCB(O)O:

| conformer | shape | energy above the lowest (kJ/mol) |
| --- | --- | --- |
| 1 | C2-C3-C4-C5 51°; C3-C4-C5-N6 -143°; C4-C5-O7-C8 180°; C5-O7-C8-B9 63°; O7-C8-B9-O10 -160°; hydrogen bond O11-H···N1 2.19 Å | 0.00 |
| 2 | C2-C3-C4-C5 178°; C3-C4-C5-N6 -125°; C4-C5-O7-C8 172°; C5-O7-C8-B9 75°; O7-C8-B9-O10 -58°; hydrogen bond O10-H···N6 1.88 Å | 1.15 |
| 3 | C2-C3-C4-C5 67°; C3-C4-C5-N6 115°; C4-C5-O7-C8 177°; C5-O7-C8-B9 -172°; O7-C8-B9-O10 -167°; hydrogen bond O11-H···N1 2.11 Å | 1.48 |

N#CCCC(=N)OCC1CC1:

| conformer | shape | energy above the lowest (kJ/mol) |
| --- | --- | --- |
| 1 | C2-C3-C4-C5 -57°; C3-C4-C5-N6 134°; C4-C5-O7-C8 176°; C5-O7-C8-C9 -173°; O7-C8-C9-C10 148° | 0.00 |
| 2 | C2-C3-C4-C5 -180°; C3-C4-C5-N6 125°; C4-C5-O7-C8 -180°; C5-O7-C8-C9 -178°; O7-C8-C9-C10 150° | 0.31 |
| 3 | C2-C3-C4-C5 180°; C3-C4-C5-N6 -126°; C4-C5-O7-C8 180°; C5-O7-C8-C9 -180°; O7-C8-C9-C10 151° | 0.62 |
| 4 | C2-C3-C4-C5 -61°; C3-C4-C5-N6 129°; C4-C5-O7-C8 178°; C5-O7-C8-C9 -178°; O7-C8-C9-C10 -151° | 0.93 |

N#CCCC(=N)OCCCO:

| conformer | shape | energy above the lowest (kJ/mol) |
| --- | --- | --- |
| 1 | C2-C3-C4-C5 56°; C3-C4-C5-N6 78°; C4-C5-O7-C8 169°; C5-O7-C8-C9 -171°; O7-C8-C9-C10 60°; hydrogen bond O11-H···N1 2.09 Å | 0.00 |
| 2 | C2-C3-C4-C5 -61°; C3-C4-C5-N6 132°; C4-C5-O7-C8 173°; C5-O7-C8-C9 103°; O7-C8-C9-C10 -89°; hydrogen bond O11-H···N6 1.95 Å | 8.10 |
| 3 | C2-C3-C4-C5 -180°; C3-C4-C5-N6 126°; C4-C5-O7-C8 -179°; C5-O7-C8-C9 76°; O7-C8-C9-C10 -142°; hydrogen bond O11-H···N6 2.01 Å | 8.40 |
| 4 | C2-C3-C4-C5 57°; C3-C4-C5-N6 -129°; C4-C5-O7-C8 -176°; C5-O7-C8-C9 81°; O7-C8-C9-C10 64° | 9.24 |
| 5 | C2-C3-C4-C5 179°; C3-C4-C5-N6 -123°; C4-C5-O7-C8 -179°; C5-O7-C8-C9 -81°; O7-C8-C9-C10 -178° | 12.38 |

N#CCCC(=N)OCCF:

| conformer | shape | energy above the lowest (kJ/mol) |
| --- | --- | --- |
| 1 | C2-C3-C4-C5 -64°; C3-C4-C5-N6 113°; C4-C5-O7-C8 172°; C5-O7-C8-C9 -81°; O7-C8-C9-F10 -66° | 0.00 |
| 2 | C2-C3-C4-C5 -180°; C3-C4-C5-N6 -120°; C4-C5-O7-C8 -178°; C5-O7-C8-C9 80°; O7-C8-C9-F10 63° | 0.73 |
| 3 | C2-C3-C4-C5 -180°; C3-C4-C5-N6 -122°; C4-C5-O7-C8 -177°; C5-O7-C8-C9 177°; O7-C8-C9-F10 -68° | 0.92 |
| 4 | C2-C3-C4-C5 66°; C3-C4-C5-N6 -116°; C4-C5-O7-C8 -176°; C5-O7-C8-C9 180°; O7-C8-C9-F10 -68° | 1.73 |
| 5 | C2-C3-C4-C5 -179°; C3-C4-C5-N6 128°; C4-C5-O7-C8 -177°; C5-O7-C8-C9 179°; O7-C8-C9-F10 -69° | 2.47 |

N#CCCC(=N)OC[N+](=O)[O-]:

| conformer | shape | energy above the lowest (kJ/mol) |
| --- | --- | --- |
| 1 | C2-C3-C4-C5 179°; C3-C4-C5-N6 110°; C4-C5-O7-C8 170°; C5-O7-C8-N9 -77°; O7-C8-N9-O10 179° | 0.00 |
| 2 | C2-C3-C4-C5 -69°; C3-C4-C5-N6 88°; C4-C5-O7-C8 166°; C5-O7-C8-N9 -78°; O7-C8-N9-O10 -180° | 1.36 |
| 3 | C2-C3-C4-C5 -61°; C3-C4-C5-N6 128°; C4-C5-O7-C8 -174°; C5-O7-C8-N9 78°; O7-C8-N9-O10 -178° | 2.23 |
| 4 | C2-C3-C4-C5 -179°; C3-C4-C5-N6 125°; C4-C5-O7-C8 -173°; C5-O7-C8-N9 77°; O7-C8-N9-O10 2° | 4.27 |
| 5 | C2-C3-C4-C5 -78°; C3-C4-C5-N6 -120°; C4-C5-O7-C8 -168°; C5-O7-C8-N9 75°; O7-C8-N9-O10 -178° | 5.32 |